## Isomers of C7H12F2OS, computed (isolated molecules, 298.15 K, machine-learned potential, ±2 kJ/mol)

isomer: enthalpy above the lowest of these (kJ/mol)
- COCSC1(CC(F)F)CC1: 111
- C[S@@](=O)[C@H]1CC[C@@H](C(F)F)C1: 25
- CC(C)CC(=S)OCC(F)F: 10
- CO[C@@H]1C[C@H](C(F)F)S[C@H]1C: 5
- CC(C)COC(=S)CC(F)F: 0